Conformers (calculated, gas phase, atoms numbered as in the SMILES, hydrogens last, ±0.4 kJ/mol)

**C#C[C@@H]1N[C@@]2(NO)SCN[C@H]2[C@H](S)C[C@@]1(CCO)CNC(C)=O**

conformer,shape,ΔE (kJ/mol)
1,N4-C5-N6-O7 -74°; C5-N6-O7-H28 -75°; C11-C12-S13-H34 -57°; C14-C15-C16-C17 -69°; C15-C16-C17-O18 174°,0.0
2,N4-C5-N6-O7 -59°; C5-N6-O7-H28 69°; C11-C12-S13-H34 39°; C14-C15-C16-C17 -81°; C15-C16-C17-O18 55°; hydrogen bond O18-H···N4 1.91 Å,2.5
3,N4-C5-N6-O7 165°; C5-N6-O7-H28 52°; C11-C12-S13-H34 172°; C14-C15-C16-C17 51°; C15-C16-C17-O18 147°; hydrogen bond O7-H···N10 1.95 Å; hydrogen bond O18-H···O23 2.08 Å,8.0
4,N4-C5-N6-O7 165°; C5-N6-O7-H28 -49°; C11-C12-S13-H34 56°; C14-C15-C16-C17 36°; C15-C16-C17-O18 60°,9.9
5,N4-C5-N6-O7 59°; C5-N6-O7-H28 -123°; C11-C12-S13-H34 157°; C14-C15-C16-C17 172°; C15-C16-C17-O18 -168°,13.6

**C#C[C@@H]1N[C@@]2(NO)SCN[C@H]2[C@H](S)C[C@]1(CCO)CNC(C)=O**

conformer,shape,ΔE (kJ/mol)
1,N4-C5-N6-O7 52°; C5-N6-O7-H28 96°; C11-C12-S13-H34 -172°; C14-C15-C16-C17 175°; C15-C16-C17-O18 149°; hydrogen bond O18-H···O23 2.08 Å,0.0
2,N4-C5-N6-O7 63°; C5-N6-O7-H28 57°; C11-C12-S13-H34 176°; C14-C15-C16-C17 -51°; C15-C16-C17-O18 78°,8.4
3,N4-C5-N6-O7 62°; C5-N6-O7-H28 57°; C11-C12-S13-H34 80°; C14-C15-C16-C17 175°; C15-C16-C17-O18 149°; hydrogen bond N4-H···O7 2.29 Å; hydrogen bond O18-H···O23 2.08 Å,11.8
4,N4-C5-N6-O7 51°; C5-N6-O7-H28 96°; C11-C12-S13-H34 32°; C14-C15-C16-C17 37°; C15-C16-C17-O18 -178°,28.5

**C#C[C@@H]1N[C@@H]2[C@@H](OC(F)(F)F)CN(C(C)=O)[C@]12C**

conformer,shape,ΔE (kJ/mol)
1,C5-C6-O7-C8 -101°; C6-O7-C8-F9 176°; C12-N13-C14-C15 14°,0.0
2,C5-C6-O7-C8 -100°; C6-O7-C8-F9 56°; C12-N13-C14-C15 -176°,3.5
3,C5-C6-O7-C8 -148°; C6-O7-C8-F9 -176°; C12-N13-C14-C15 -176°,4.2
4,C5-C6-O7-C8 -88°; C6-O7-C8-F9 173°; C12-N13-C14-C15 9°,6.6
5,C5-C6-O7-C8 178°; C6-O7-C8-F9 39°; C12-N13-C14-C15 -175°,7.9

**C#C[C@@H]1N[C@H]2[C@@H](OC(F)(F)F)CN(C(C)=O)[C@@]12C**

conformer,shape,ΔE (kJ/mol)
1,C5-C6-O7-C8 -71°; C6-O7-C8-F9 -55°; C12-N13-C14-C15 -17°,0.0
2,C5-C6-O7-C8 -160°; C6-O7-C8-F9 62°; C12-N13-C14-C15 -16°,0.4
3,C5-C6-O7-C8 -73°; C6-O7-C8-F9 65°; C12-N13-C14-C15 172°,8.3
4,C5-C6-O7-C8 -158°; C6-O7-C8-F9 63°; C12-N13-C14-C15 173°,10.1
5,C5-C6-O7-C8 -108°; C6-O7-C8-F9 -62°; C12-N13-C14-C15 175°,10.2

**C#C[C@@H]1N[C@H]2[C@H](OC(F)(F)F)CN(C(C)=O)[C@@]12C**

conformer,shape,ΔE (kJ/mol)
1,C5-C6-O7-C8 149°; C6-O7-C8-F9 -64°; C12-N13-C14-C15 -17°,0.0
2,C5-C6-O7-C8 101°; C6-O7-C8-F9 64°; C12-N13-C14-C15 -17°,0.3
3,C5-C6-O7-C8 148°; C6-O7-C8-F9 56°; C12-N13-C14-C15 174°,7.4
4,C5-C6-O7-C8 -52°; C6-O7-C8-F9 -174°; C12-N13-C14-C15 -16°,17.1

**C#C[C@@H]1N[C@@H]2[C@@H](CO)[C@@H](B(O)OC)CCC[C@@H]21**

conformer,shape,ΔE (kJ/mol)
1,C5-C6-C7-O8 74°; C6-C7-O8-H25 -164°; C6-C9-B10-O11 -124°; C9-B10-O11-H27 10°; C9-B10-O12-C13 180°,0.0
2,C5-C6-C7-O8 -176°; C6-C7-O8-H25 -175°; C6-C9-B10-O11 132°; C9-B10-O11-H27 -7°; C9-B10-O12-C13 178°,0.4
3,C5-C6-C7-O8 -171°; C6-C7-O8-H25 -91°; C6-C9-B10-O11 149°; C9-B10-O11-H27 -4°; C9-B10-O12-C13 -176°,2.6
4,C5-C6-C7-O8 70°; C6-C7-O8-H25 -77°; C6-C9-B10-O11 51°; C9-B10-O11-H27 177°; C9-B10-O12-C13 180°,7.0
5,C5-C6-C7-O8 -169°; C6-C7-O8-H25 -179°; C6-C9-B10-O11 150°; C9-B10-O11-H27 175°; C9-B10-O12-C13 -177°,8.1